Effects of one substituent (computed, gas phase, 298.15 K, ±0.5 kcal/mol)

Bond dissociation enthalpy

substituent	molecule	product	bond dissociation enthalpy (kcal/mol)
trimethylsilyl	C[Si](C)(C)CCCC=O	C[Si](C)(C)[CH]CCC=O + [H]	98.0
4-cyanophenyl	N#Cc1ccc(CCCC=O)cc1	N#Cc1ccc([CH]CCC=O)cc1 + [H]	87.9
carbamoyl	NC(=O)CCCC=O	NC(=O)[CH]CCC=O + [H]	94.0
methoxy	COCCCC=O	CO[CH]CCC=O + [H]	95.4
2-thienyl	O=CCCCc1cccs1	O=CCC[CH]c1cccs1 + [H]	85.2
amino	NCCCC=O	N[CH]CCC=O + [H]	92.6
4-methylphenyl	Cc1ccc(CCCC=O)cc1	Cc1ccc([CH]CCC=O)cc1 + [H]	88.4
hydroxy	O=CCCCO	O=CCC[CH]O + [H]	92.5
phenoxy	O=CCCCOc1ccccc1	O=CCC[CH]Oc1ccccc1 + [H]	96.7
carboxymethyl	O=CCCCCC(=O)O	O=CCC[CH]CC(=O)O + [H]	98.5
bromo	O=CCCCBr	O=CCC[CH]Br + [H]	99.1
dihydroxyboryl	O=CCCCB(O)O	O=CCC[CH]B(O)O + [H]	97.1

Deprotonation enthalpy

substituent	molecule	product	deprotonation enthalpy (kcal/mol)
formyl	O=CCCCCCO	O=C[CH-]CCCCO	349.1
nitro	O=[N+]([O-])CCCCCO	O=[N+]([O-])[CH-]CCCCO	353.7
carbamoyl	NC(=O)CCCCCO	NC(=O)[CH-]CCCCO	361.3
carboxy	O=C(O)CCCCCO	O=C(O)[CH-]CCCCO	356.2
methylsulfonyl	CS(=O)(=O)CCCCCO	CS(=O)(=O)[CH-]CCCCO	360.5
acetyl	CC(=O)CCCCCO	CC(=O)[CH-]CCCCO	353.0
methoxycarbonyl	COC(=O)CCCCCO	COC(=O)[CH-]CCCCO	361.1
cyano	N#CCCCCCO	N#C[CH-]CCCCO	371.8

Proton affinity

substituent	molecule	product	proton affinity (kcal/mol)
ethyl	C#Cc1cncc(CC)c1	C#Cc1c[nH+]cc(CC)c1	224.2
aminomethyl	C#Cc1cncc(CN)c1	C#Cc1c[nH+]cc(CN)c1	226.4
phenyl	C#Cc1cncc(-c2ccccc2)c1	C#Cc1c[nH+]cc(-c2ccccc2)c1	224.5
isopropyl	C#Cc1cncc(C(C)C)c1	C#Cc1c[nH+]cc(C(C)C)c1	225.0
methylsulfonyl	C#Cc1cncc(S(C)(=O)=O)c1	C#Cc1c[nH+]cc(S(C)(=O)=O)c1	213.0
ethynyl	C#Cc1cncc(C#C)c1	C#Cc1c[nH+]cc(C#C)c1	218.7
carbamoyl	C#Cc1cncc(C(N)=O)c1	C#Cc1c[nH+]cc(C(N)=O)c1	218.4
methoxy	C#Cc1cncc(OC)c1	C#Cc1c[nH+]cc(OC)c1	223.8
benzyl	C#Cc1cncc(Cc2ccccc2)c1	C#Cc1c[nH+]cc(Cc2ccccc2)c1	226.3
methylthio	C#Cc1cncc(SC)c1	C#Cc1c[nH+]cc(SC)c1	223.3
hydroxy	C#Cc1cncc(O)c1	C#Cc1c[nH+]cc(O)c1	220.7
acetamido	C#Cc1cncc(NC(C)=O)c1	C#Cc1c[nH+]cc(NC(C)=O)c1	225.4